## Calculated geometry (isolated molecules, Å, at the energy minimum)

### O=[N+]([O-])[C@@H]1CCC[C@@H]2[C@@H](CCCC[C@@H]2O)C1, C12H21NO3

Rotational constants (GHz): 0.973, 0.320, 0.287

37
O=[N+]([O-])[C@@H]1CCC[C@@H]2[C@@H](CCCC[C@@H]2O)C1 C12H21NO3
O 1.2403 -2.0547 3.8745
N 2.0152 -1.5746 3.0620
O 3.2119 -1.8178 3.0046
C 1.4514 -0.6472 2.0162
C 0.4035 0.2608 2.6417
C 0.1044 1.4680 1.7506
C -0.9126 1.2409 0.6216
C -0.9875 -0.1786 0.0555
C 0.3462 -0.8460 -0.3188
C 1.3736 0.0199 -1.0549
C 0.8606 0.8408 -2.2470
C -0.3230 0.2486 -3.0111
C -1.6746 0.5222 -2.3523
C -1.9838 -0.2883 -1.1013
O -3.2520 0.0904 -0.5714
C 0.9782 -1.5548 0.8844
H 2.3155 -0.0640 1.7051
H -0.4997 -0.3045 2.8699
H 0.7987 0.6144 3.5947
H 1.0488 1.8320 1.3397
H -0.2690 2.2749 2.3816
H -1.9110 1.4801 0.9864
H -0.7050 1.9565 -0.1745
H -1.4324 -0.8054 0.8352
H 0.0870 -1.6642 -0.9992
H 2.1551 -0.6594 -1.4054
H 1.8654 0.7001 -0.3577
H 0.5770 1.8416 -1.9151
H 1.6942 0.9835 -2.9361
H -0.3446 0.6955 -4.0059
H -0.1843 -0.8253 -3.1655
H -1.7535 1.5855 -2.1146
H -2.4688 0.3076 -3.0742
H -2.0164 -1.3486 -1.3851
H -3.8951 0.0626 -1.2826
H 0.2495 -2.2528 1.3029
H 1.8369 -2.1398 0.5462

### O=[N+]([O-])[C@@H]1CCC[C@@H]2[C@@H](CCCC[C@H]2O)C1, C12H21NO3

Rotational constants (GHz): 1.055, 0.317, 0.300

37
O=[N+]([O-])[C@@H]1CCC[C@@H]2[C@@H](CCCC[C@H]2O)C1 C12H21NO3
O -0.4935 -3.8945 1.9866
N -1.1888 -2.9433 2.3112
O -1.8369 -2.8696 3.3441
C -1.2088 -1.7443 1.3953
C -1.2711 -2.2074 -0.0594
C 0.0477 -2.2683 -0.8235
C 0.5351 -0.9041 -1.3087
C 1.1694 -0.0186 -0.2378
C 0.2952 0.3368 0.9767
C -0.9719 1.1485 0.7123
C -0.7575 2.5040 0.0433
C -0.4559 2.3947 -1.4499
C 0.9835 2.0380 -1.8446
C 1.8336 1.1975 -0.8899
O 2.3723 1.9919 0.1689
C -0.0032 -0.9064 1.8255
H -2.1294 -1.2371 1.6706
H -1.9445 -1.5298 -0.5886
H -1.7493 -3.1864 -0.0750
H -0.1097 -2.9032 -1.6968
H 0.8123 -2.7621 -0.2213
H -0.2998 -0.3870 -1.7894
H 1.2851 -1.0607 -2.0895
H 2.0029 -0.5919 0.1848
H 0.9339 0.9628 1.6022
H -1.4598 1.3060 1.6789
H -1.6805 0.5768 0.1049
H 0.0337 3.0526 0.5569
H -1.6755 3.0829 0.1599
H -0.7064 3.3386 -1.9365
H -1.1422 1.6566 -1.8730
H 0.9646 1.5324 -2.8126
H 1.5478 2.9606 -2.0107
H 2.6669 0.8051 -1.4855
H 2.9131 2.6786 -0.2257
H 0.8769 -1.5523 1.8404
H -0.1895 -0.5975 2.8559

### O=[N+]([O-])[C@@H]1CCC[C@@H]2[C@H](CCCC[C@H]2O)C1, C12H21NO3

Rotational constants (GHz): 0.898, 0.327, 0.267

37
O=[N+]([O-])[C@@H]1CCC[C@@H]2[C@H](CCCC[C@H]2O)C1 C12H21NO3
O -2.5537 -3.6626 -0.4725
N -1.6642 -3.5569 0.3580
O -1.1855 -4.4840 0.9952
C -1.1263 -2.1756 0.6222
C -2.2107 -1.4056 1.3577
C -1.8572 0.0591 1.5918
C -1.8230 0.8723 0.2955
C -0.4592 0.9574 -0.4059
C 0.2985 -0.3852 -0.4892
C 1.3767 -0.3285 -1.5884
C 2.7679 0.0586 -1.0861
C 2.7796 1.1978 -0.0673
C 1.7673 2.3044 -0.3548
C 0.3805 2.0639 0.2368
O -0.3936 3.2572 0.1165
C -0.6373 -1.5881 -0.6976
H -0.2755 -2.3523 1.2778
H -3.1286 -1.4592 0.7695
H -2.3995 -1.9070 2.3089
H -2.6156 0.4761 2.2547
H -0.9087 0.1404 2.1307
H -2.1494 1.8911 0.4894
H -2.5555 0.4476 -0.3942
H -0.6520 1.2856 -1.4329
H 0.8112 -0.5530 0.4659
H 1.4555 -1.2981 -2.0815
H 1.0553 0.3731 -2.3610
H 3.2482 -0.8152 -0.6408
H 3.3786 0.3388 -1.9466
H 3.7832 1.6226 -0.0332
H 2.5903 0.8063 0.9356
H 1.6771 2.4910 -1.4278
H 2.1339 3.2345 0.0899
H 0.5100 1.8210 1.3019
H 0.1423 3.9894 0.4266
H -0.0783 -2.3764 -1.2044
H -1.4825 -1.3405 -1.3405

### C=C[C@@H](N/C=C/c1ccc(F)cc1)P(C)C, C13H17FNP

Rotational constants (GHz): 1.480, 0.154, 0.147

33
C=C[C@@H](N/C=C/c1ccc(F)cc1)P(C)C C13H17FNP
C -1.3542 2.1957 -0.9993
C -0.9190 1.0248 -1.4660
C 0.5184 0.6228 -1.5339
N 0.6890 -0.7944 -1.2669
C 0.5571 -1.2804 0.0251
C 0.0684 -0.6177 1.0870
C -0.1041 -1.2125 2.4149
C -0.2157 -0.3722 3.5281
C -0.3623 -0.8792 4.8138
C -0.3996 -2.2498 4.9812
F -0.5430 -2.7547 6.2207
C -0.3088 -3.1199 3.9098
C -0.1701 -2.5948 2.6321
P 1.3024 0.9456 -3.2067
C 1.2420 2.7739 -3.2306
C -0.0820 0.5757 -4.3534
H -0.6721 2.9229 -0.5766
H -2.4039 2.4495 -1.0157
H -1.6218 0.3016 -1.8640
H 1.0993 1.2345 -0.8266
H 1.4627 -1.2041 -1.7678
H 0.8766 -2.3107 0.1235
H -0.2154 0.4211 0.9875
H -0.1796 0.6995 3.3838
H -0.4457 -0.2305 5.6731
H -0.3640 -4.1851 4.0793
H -0.1353 -3.2747 1.7924
H 0.2443 3.1502 -2.9993
H 1.9584 3.1795 -2.5174
H 1.5283 3.1133 -4.2257
H -0.9530 1.2050 -4.1729
H 0.2687 0.7367 -5.3724
H -0.3661 -0.4716 -4.2570

### C=C[C@@H](N/C=C\c1ccc(F)cc1)P(C)C, C13H17FNP

Rotational constants (GHz): 0.934, 0.193, 0.170

33
C=C[C@@H](N/C=C\c1ccc(F)cc1)P(C)C C13H17FNP
C -0.7339 2.9222 2.5843
C -0.5449 1.6605 2.1958
C -0.9040 1.1353 0.8477
N 0.1522 0.2657 0.3344
C 1.3782 0.8599 0.0600
C 2.3082 0.4391 -0.8168
C 2.2281 -0.7332 -1.6924
C 2.8721 -0.7043 -2.9366
C 2.8310 -1.7878 -3.8021
C 2.1375 -2.9194 -3.4110
F 2.0898 -3.9737 -4.2445
C 1.5050 -3.0035 -2.1864
C 1.5568 -1.9081 -1.3306
P -2.4850 0.1329 0.8154
C -3.6770 1.4418 1.2825
C -2.3821 -0.7797 2.4046
H -0.4930 3.2438 3.5870
H -1.1323 3.6643 1.9042
H -0.1260 0.9350 2.8842
H -1.1002 1.9833 0.1757
H -0.1770 -0.3409 -0.4052
H 1.5756 1.7468 0.6485
H 3.1952 1.0512 -0.9071
H 3.4100 0.1875 -3.2296
H 3.3229 -1.7660 -4.7632
H 0.9944 -3.9136 -1.9083
H 1.1047 -1.9889 -0.3521
H -4.6453 0.9766 1.4643
H -3.7933 2.1485 0.4616
H -3.3643 1.9767 2.1803
H -3.2660 -1.4099 2.4946
H -2.3314 -0.1151 3.2667
H -1.5058 -1.4271 2.3943

### CCC(C)(C)[C@@H]1CC[C@H](F)[C@](CN)(C(C)=O)CC1, C15H28FNO

Rotational constants (GHz): 0.771, 0.237, 0.235

46
CCC(C)(C)[C@@H]1CC[C@H](F)[C@](CN)(C(C)=O)CC1 C15H28FNO
C -1.2135 -2.7414 -2.9263
C -2.1977 -1.6615 -2.4931
C -1.5834 -0.2964 -2.1287
C -2.7300 0.6253 -1.7082
C -0.9353 0.2902 -3.3884
C -0.5189 -0.4324 -1.0024
C -1.0364 -1.2424 0.1872
C -0.0611 -1.4572 1.3462
C 0.2251 -0.2345 2.2066
F -0.9687 0.4808 2.3730
C 1.3202 0.7147 1.6958
C 2.6607 0.1860 2.2303
N 3.7366 1.1295 1.9495
C 1.0669 2.1069 2.3032
C 1.1454 2.2474 3.8021
O 0.8371 3.0609 1.5974
C 1.3848 0.8214 0.1703
C 0.0436 0.9249 -0.5641
H -0.6385 -2.4323 -3.7984
H -1.7445 -3.6552 -3.1908
H -0.5066 -2.9907 -2.1349
H -2.9087 -1.4868 -3.3054
H -2.7932 -2.0260 -1.6538
H -2.3762 1.6326 -1.4914
H -3.2485 0.2497 -0.8259
H -3.4609 0.6966 -2.5156
H -0.0207 -0.2393 -3.6572
H -1.6263 0.2180 -4.2303
H -0.6872 1.3428 -3.2643
H 0.3177 -0.9921 -1.4405
H -1.9380 -0.7755 0.5853
H -1.3265 -2.2358 -0.1547
H 0.8889 -1.8590 0.9837
H -0.4901 -2.2193 1.9987
H 0.4994 -0.5641 3.2113
H 2.6004 0.0673 3.3130
H 2.8257 -0.8131 1.8066
H 4.6097 0.7904 2.3289
H 3.8711 1.2326 0.9527
H 2.1983 2.2841 4.0840
H 0.6675 3.1775 4.0933
H 0.6781 1.4119 4.3194
H 1.9348 -0.0436 -0.2155
H 1.9760 1.7060 -0.0640
H -0.6774 1.4540 0.0588
H 0.2003 1.5471 -1.4434